# Calculated vibrations (isolated molecules, harmonic)

## O=C(O)/C=C\C=N/c1cccs1, C8H7NO2S

Frequencies (harmonic, cm-1): 30, 44, 50, 120, 134, 235, 246, 326, 338, 436, 490, 529, 554, 578, 622, 631, 703, 723, 740, 752, 788, 837, 846, 868, 888, 912, 958, 1017, 1062, 1098, 1100, 1173, 1175, 1242, 1260, 1336, 1376, 1401, 1449, 1468, 1548, 1620, 1671, 1795, 3171, 3192, 3208, 3214, 3227, 3255, 3773
Zero-point energy: 86.1 kcal/mol
Entropy at 298.15 K (vibrations below 60 cm^-1 counted as 60): 439.9 J/(mol K)
Rotational constants (GHz): 2.708, 0.330, 0.308

## O[C@H](CS)[C@H](O)c1ccncc1, C8H11NO2S

Frequencies (harmonic, cm-1): 38, 64, 79, 109, 168, 218, 236, 249, 325, 332, 383, 385, 437, 463, 470, 552, 575, 640, 677, 742, 761, 808, 831, 862, 893, 916, 982, 1006, 1008, 1039, 1075, 1089, 1097, 1120, 1138, 1202, 1230, 1242, 1246, 1265, 1275, 1285, 1350, 1367, 1382, 1422, 1437, 1449, 1467, 1533, 1613, 1651, 2698, 2992, 3008, 3067, 3137, 3170, 3175, 3188, 3212, 3761, 3798
Zero-point energy: 114.9 kcal/mol
Entropy at 298.15 K (vibrations below 60 cm^-1 counted as 60): 452.5 J/(mol K)
Rotational constants (GHz): 1.300, 0.479, 0.397

## NC(=O)c1cc(F)no1, C4H3FN2O2

Frequencies (harmonic, cm-1): 68, 145, 167, 249, 363, 364, 425, 527, 541, 636, 643, 685, 730, 773, 837, 969, 991, 1052, 1099, 1111, 1271, 1376, 1489, 1552, 1622, 1674, 1776, 3305, 3607, 3746
Zero-point energy: 48.3 kcal/mol
Entropy at 298.15 K (vibrations below 60 cm^-1 counted as 60): 363.7 J/(mol K)
Rotational constants (GHz): 4.680, 1.040, 0.851

## C[C@H](Br)C(=O)O, C3H5BrO2

Frequencies (harmonic, cm-1): 52, 158, 244, 269, 272, 463, 536, 620, 637, 781, 842, 1006, 1093, 1117, 1170, 1230, 1318, 1417, 1428, 1493, 1497, 1820, 3053, 3130, 3137, 3162, 3772
Zero-point energy: 51.1 kcal/mol
Entropy at 298.15 K (vibrations below 60 cm^-1 counted as 60): 351.9 J/(mol K)
Rotational constants (GHz): 3.587, 1.579, 1.267